Enthalpies of isomers, computed (isolated molecules, 298.15 K):

C15H26N4O3S (±4 kJ/mol):

{"isomer": "CO[C@@]12CCC[C@@H](O)O[C@@H]1CCN2[C@@](C)(c1ncsn1)N(C)C", "enthalpy_above_the_lowest_of_these_kj_per_mol": 19}
{"isomer": "CC(=O)[C@@H]1NC[C@@H]2N[C@H](C(=O)OC3(N(C)C)CCC3)NC[C@H]2S1", "enthalpy_above_the_lowest_of_these_kj_per_mol": 0}

C13H19BrN4O3 (±1.3 kJ/mol):

{"isomer": "CO[C@@H](N)[C@@H]1C[C@H](CNC(=O)c2cnccn2)[C@]1(Br)OC", "enthalpy_above_the_lowest_of_these_kj_per_mol": 17}
{"isomer": "CO[C@@H](N)[C@H]1C[C@@H](CNC(=O)c2cnccn2)[C@@]1(Br)OC", "enthalpy_above_the_lowest_of_these_kj_per_mol": 14}
{"isomer": "CO[C@@H](N)[C@@H]1C[C@H](CNC(=O)c2cnccn2)[C@@]1(Br)OC", "enthalpy_above_the_lowest_of_these_kj_per_mol": 4}
{"isomer": "CO[C@@H](N)[C@@H]1C[C@@H](CNC(=O)c2cnccn2)[C@@]1(Br)OC", "enthalpy_above_the_lowest_of_these_kj_per_mol": 0}

C7H13NO (±0.8 kJ/mol):

{"isomer": "C1C[C@@H]2COCN[C@H]2C1", "enthalpy_above_the_lowest_of_these_kj_per_mol": 10}
{"isomer": "C1C[C@@H]2COCN[C@@H]2C1", "enthalpy_above_the_lowest_of_these_kj_per_mol": 0}

C2H3BrO3 (±1.2 kJ/mol):

{"isomer": "Br[C@@H]1COOO1", "enthalpy_above_the_lowest_of_these_kj_per_mol": 557}
{"isomer": "Br[C@@H]1OCOO1", "enthalpy_above_the_lowest_of_these_kj_per_mol": 354}
{"isomer": "O=C(CBr)OO", "enthalpy_above_the_lowest_of_these_kj_per_mol": 269}
{"isomer": "O=C(O)OCBr", "enthalpy_above_the_lowest_of_these_kj_per_mol": 0}

C9H18OSi (±0.9 kJ/mol):

{"isomer": "C=CCOC/C=C\\[Si](C)(C)C", "enthalpy_above_the_lowest_of_these_kj_per_mol": 7}
{"isomer": "C=CCOC/C=C/[Si](C)(C)C", "enthalpy_above_the_lowest_of_these_kj_per_mol": 0}

C8H15NO2 (±0.9 kJ/mol):

{"isomer": "COC[C@@H]1CC[C@H]1NC(C)=O", "enthalpy_above_the_lowest_of_these_kj_per_mol": 2}
{"isomer": "COC[C@@H]1CC[C@@H]1NC(C)=O", "enthalpy_above_the_lowest_of_these_kj_per_mol": 0}